# Binding of pairs of molecules, calculated (isolated molecules, best geometry found, against the relaxed molecules far apart, ±0.1 kcal/mol)

pair: energy gained on contact (kcal/mol) | closest contact
- acetylene, C#C with isobutane, CC(C)C: 1.2 | H···H 2.37 Å
- C=CC(C)(C)C with methylamine, CN: 3.2 | H···H 2.48 Å
- OC[C@@H](S)CS with methylamine, CN: 4.5 | H···N 2.26 Å

18
C#C and CC(C)C, energy gained on contact 1.2 kcal/mol
C -2.7763 1.2602 0.3543
C -3.4149 2.0176 -0.3282
H -2.2090 0.5916 0.9534
H -3.9791 2.6861 -0.9295
C 1.8777 -1.1730 0.7785
C 0.6282 -0.4332 0.3187
C -0.0883 -1.2149 -0.7748
C 0.9779 0.9686 -0.1636
H 2.5775 -1.2827 -0.0522
H 1.6358 -2.1705 1.1456
H 2.3877 -0.6318 1.5755
H -0.0436 -0.3443 1.1793
H 0.5646 -1.3262 -1.6428
H -0.9938 -0.7041 -1.1030
H -0.3626 -2.2137 -0.4344
H 1.4768 1.5430 0.6171
H 1.6533 0.9113 -1.0196
H 0.0881 1.5160 -0.4745

25
C=CC(C)(C)C and CN, energy gained on contact 3.2 kcal/mol
C -1.1726 -1.3582 0.6428
C -0.0444 -0.8925 1.1796
C 1.2027 -0.4664 0.4501
C 1.5288 0.9773 0.8454
C 1.0467 -0.5509 -1.0633
C 2.3475 -1.3786 0.9019
H -1.2966 -1.4690 -0.4257
H -2.0060 -1.6467 1.2680
H 0.0164 -0.8107 2.2621
H 2.4747 1.2830 0.3958
H 0.7514 1.6591 0.5010
H 1.6240 1.0725 1.9281
H 0.8138 -1.5675 -1.3823
H 0.2599 0.1181 -1.4132
H 1.9782 -0.2537 -1.5460
H 2.1565 -2.4124 0.6138
H 3.2859 -1.0601 0.4461
H 2.4690 -1.3441 1.9854
C -2.7254 1.2457 -1.5667
N -1.8787 1.8463 -0.5391
H -2.1578 0.4822 -2.0963
H -3.6433 0.7832 -1.1914
H -3.0017 2.0059 -2.2945
H -1.6488 1.1535 0.1618
H -2.3805 2.5837 -0.0634

21
OC[C@@H](S)CS and CN, energy gained on contact 4.5 kcal/mol
O -2.5437 0.5639 -1.4094
C -2.8105 -0.4559 -0.4694
C -1.5831 -0.8400 0.3529
S -0.4036 -1.6105 -0.8112
C -1.0098 0.3689 1.0773
S 0.2044 -0.0131 2.3666
H -1.7939 0.2679 -1.9359
H -3.2153 -1.3473 -0.9590
H -3.5759 -0.0627 0.1992
H -1.8758 -1.5928 1.0853
H 0.7349 -1.2796 -0.1834
H -0.5955 1.0841 0.3712
H -1.8237 0.8681 1.6064
H 1.2313 -0.3068 1.5528
C 2.4607 1.1125 -0.5635
N 2.8236 -0.2079 -0.0412
H 2.0930 1.7269 0.2566
H 3.2811 1.6430 -1.0514
H 1.6504 0.9971 -1.2808
H 3.5796 -0.1216 0.6251
H 3.1719 -0.7944 -0.7881